Reaction enthalpies from bond strengths, calculated (gas phase, 298.15 K, bond dissociation enthalpies in kJ/mol, ±2 kJ/mol)

NCc1ccc[nH]1 + ammonia, N → NCc1ccc(N)[nH]1 + hydrogen, [H][H]: ΔH 62 kJ/mol
  broken: C-H in NCc1ccc[nH]1 500, N-H in ammonia, N 449
  formed: C-N in NCc1ccc(N)[nH]1 452, H-H in hydrogen, [H][H] 435

CC(=O)OCC=CC(=O)CC(=O)O + hydrogen bromide, Br → CC(=O)OCBr + C=CC(=O)CC(=O)O: ΔH 45 kJ/mol
  broken: C-C in CC(=O)OCC=CC(=O)CC(=O)O 423, Br-H in hydrogen bromide, Br 365
  formed: C-Br in CC(=O)OCBr 277, C-H in C=CC(=O)CC(=O)O 466